Geometry (computed, isolated molecules, Å, at the energy minimum)

**Nc1ccc(N(C(=O)O)C(F)F)cc1, C8H8F2N2O2**

22
Nc1ccc(N(C(=O)O)C(F)F)cc1
C 0.50 0.26 -1.11
H -0.63 -0.12 2.06
O -1.40 -3.64 -0.36
F 1.34 -2.25 1.75
O -2.20 -1.57 -0.73
F 2.07 -2.36 -0.28
C -1.25 -2.44 -0.35
C 0.97 -2.59 0.50
H -2.95 -2.11 -0.99
C 0.03 -0.37 0.04
H 1.01 2.13 -2.02
N 0.52 3.78 -0.01
C -0.14 1.76 1.15
C 0.64 1.64 -1.13
N -0.11 -1.79 0.06
C -0.28 0.38 1.17
H 0.75 -0.33 -1.98
H 0.71 -3.64 0.46
H -0.04 4.29 0.66
H 0.50 4.21 -0.92
C 0.32 2.41 -0.00
H -0.37 2.34 2.03

Rotational constants (GHz): 1.184, 0.450, 0.394

**O=C[C@H]1C[C@H]1Cl, C4H5ClO**

11
O=C[C@H]1C[C@H]1Cl
H 0.57 -1.83 -0.91
H 1.84 0.35 -0.93
Cl 0.03 1.78 -1.49
H 1.03 -0.53 1.23
H -0.99 -0.89 -1.11
O -1.00 0.54 2.42
C 0.77 0.37 -0.77
C 0.03 -0.91 -0.74
H -1.68 0.82 0.55
C 0.28 -0.16 0.55
C -0.89 0.45 1.22

Rotational constants (GHz): 5.102, 1.930, 1.536

**O=C[C@H]1C[C@@H]1Cl, C4H5ClO**

11
O=C[C@H]1C[C@@H]1Cl
C -0.28 -0.02 -0.54
C -0.37 -0.80 0.76
H -1.17 0.04 -1.15
H 0.99 0.04 -2.34
H -1.31 -1.27 0.97
Cl -1.76 1.57 1.22
C -0.32 0.68 0.80
H 0.59 1.16 1.12
C 1.03 -0.02 -1.24
H 0.53 -1.32 1.06
O 2.08 -0.06 -0.65

Rotational constants (GHz): 8.081, 1.530, 1.469

**NC(=O)C1CCOCC1, C6H11NO2**

20
NC(=O)C1CCOCC1
O 2.61 0.40 -0.29
C -1.52 1.04 0.97
C -0.02 0.79 1.04
O -1.93 1.34 -0.35
C -0.16 -0.02 -1.31
H 0.37 0.86 -1.69
H 0.52 1.69 0.75
H 0.26 0.55 2.07
H -2.03 0.58 -2.21
H 0.02 -0.85 -1.99
N 2.35 -1.71 0.43
C 0.37 -0.34 0.09
C 1.88 -0.50 0.06
H 1.74 -2.44 0.77
H -2.20 -0.62 -0.92
C -1.65 0.28 -1.24
H 3.35 -1.85 0.46
H -1.81 1.89 1.58
H -2.06 0.16 1.33
H -0.09 -1.27 0.44

Rotational constants (GHz): 3.414, 1.031, 0.955

**C=C[C@H]1CCC[C@H](C(=O)N[C@H]2CC[C@H]3OCCC[C@@H]32)NC1, C17H28N2O2**

49
C=C[C@H]1CCC[C@H](C(=O)N[C@H]2CC[C@H]3OCCC[C@@H]32)NC1
C 4.17 -2.22 1.60
H 2.65 -0.40 -2.04
H -3.88 1.86 1.98
H 1.25 1.31 2.43
H 4.49 -3.00 0.92
C -3.44 -1.23 -2.23
C -1.53 0.28 -1.84
C -3.66 1.01 1.34
C -4.93 0.60 0.61
H 3.21 1.88 0.75
C 4.75 -2.16 2.80
C 2.05 1.17 -0.92
H 5.52 -2.87 3.08
H 4.48 -1.42 3.54
O -4.73 -0.49 -0.28
H -3.49 -2.19 -1.71
N 2.45 -0.23 -1.07
C -3.76 -0.13 -1.24
H 3.50 0.28 2.44
C 2.63 -0.28 2.09
O 0.16 2.51 -1.51
H -4.10 0.77 -1.77
H -1.73 1.22 -2.34
H 2.23 -0.81 2.96
H -1.60 1.54 0.88
H -1.34 -1.77 -2.51
H 2.65 1.84 -1.55
C 0.60 1.39 -1.37
H -4.15 -1.27 -3.06
H 0.72 0.20 1.18
H -2.11 -0.72 -0.04
N -0.11 0.26 -1.57
H -1.93 -0.69 -3.76
H -3.34 0.19 1.98
H -5.69 0.27 1.32
C -2.00 -0.92 -2.70
H -2.78 2.25 -0.21
C 1.60 0.72 1.58
H 4.32 0.05 -0.07
C -2.53 1.35 0.35
C 3.09 -1.32 1.07
C 3.56 -0.72 -0.26
C 2.17 1.67 0.52
H -5.33 1.46 0.05
H 1.64 2.63 0.55
H 2.23 -1.95 0.81
H 0.36 -0.60 -1.34
H 4.05 -1.50 -0.83
C -2.41 0.18 -0.60

Rotational constants (GHz): 0.521, 0.153, 0.147